## Computed conformers (isolated molecules, atoms numbered as in the SMILES, hydrogens last, from a machine-learned potential, ±0.4 kJ/mol)

### FC(F)(F)O[C@H]1CC[C@@H](C(F)(F)F)CC1

conformer: shape | relative energy (kJ/mol)
1: F1-C2-O5-C6 62°; C2-O5-C6-C7 105°; C8-C9-C10-F11 62°; O5 on C6 axial; C10 on C9 equatorial | 0.00
2: F1-C2-O5-C6 80°; C2-O5-C6-C7 172°; C8-C9-C10-F11 -59°; O5 on C6 axial; C10 on C9 equatorial | 2.67
3: F1-C2-O5-C6 -63°; C2-O5-C6-C7 140°; C8-C9-C10-F11 179° | 22.43
4: F1-C2-O5-C6 180°; C2-O5-C6-C7 152°; C8-C9-C10-F11 -173° | 23.93
5: F1-C2-O5-C6 64°; C2-O5-C6-C7 102°; C8-C9-C10-F11 -174° | 25.07

### FC(F)(F)O[C@H]1CC[C@H](C(F)(F)F)CC1

1: F1-C2-O5-C6 59°; C2-O5-C6-C7 137°; C8-C9-C10-F11 -62°; O5 on C6 equatorial; C10 on C9 equatorial | 0.00
2: F1-C2-O5-C6 166°; C2-O5-C6-C7 -86°; C8-C9-C10-F11 178°; O5 on C6 equatorial; C10 on C9 equatorial | 11.94
3: F1-C2-O5-C6 63°; C2-O5-C6-C7 100°; C8-C9-C10-F11 62° | 21.82
4: F1-C2-O5-C6 56°; C2-O5-C6-C7 139°; C8-C9-C10-F11 54° | 21.95